Heats of reaction, computed (isolated molecules, 298.15 K, ±0.8 kcal/mol)

| reaction | type | heat of reaction (kcal/mol) |
| --- | --- | --- |
| CS(=O)(=O)c1ccc2cccc(C(N)=O)c2c1 + water, O = CS(=O)(=O)c1ccc2cccc(C(=O)O)c2c1 + ammonia, N | hydrolysis of the C(=O)-N bond | 1.3 |
| CS(=O)(=O)c1ccc2cccc(C(N)=O)c2c1 + nitric acid, O[N+](=O)[O-] = CS(=O)(=O)c1cc2c(C(N)=O)cccc2cc1[N+](=O)[O-] + water, O | nitration of the aromatic ring with nitric acid | -22.9 |
| C#Cc1cc(NC(C)=O)on1 + nitric acid, O[N+](=O)[O-] = C#Cc1noc(NC(C)=O)c1[N+](=O)[O-] + water, O | nitration of the aromatic ring with nitric acid | -23.3 |
| C#Cc1cc(NC(C)=O)on1 + chlorine, ClCl = C#Cc1cc(NC(=O)CCl)on1 + hydrogen chloride, Cl | chlorination of a saturated carbon | -25.9 |
| C#Cc1ccc(C(C)(C)C)nn1 + chlorine, ClCl = C#Cc1nnc(C(C)(C)C)cc1Cl + hydrogen chloride, Cl | chlorination of the aromatic ring | -27.9 |
| C#Cc1ccc(C(C)(C)C)nn1 + nitric acid, O[N+](=O)[O-] = C#Cc1cc([N+](=O)[O-])c(C(C)(C)C)nn1 + water, O | nitration of the aromatic ring with nitric acid | -20.0 |
| CCc1ccc(F)cn1 + chlorine, ClCl = CCc1ccc(F)c(Cl)n1 + hydrogen chloride, Cl | chlorination of the aromatic ring | -29.0 |
| CCc1ccc(F)cn1 + chlorine, ClCl = CCc1cc(Cl)c(F)cn1 + hydrogen chloride, Cl | chlorination of the aromatic ring | -26.9 |